Heats of reaction (calculated, gas phase, 298.15 K, ±3 kJ/mol)

reaction: type, heat of reaction (kJ/mol)
COc1ccc(C(O)(O)CC(F)F)cc1 + O[N+](=O)[O-] = COc1ccc(C(O)(O)CC(F)F)c([N+](=O)[O-])c1 + O: nitration of the aromatic ring with nitric acid, -105
COc1ccc(C(O)(O)CC(F)F)cc1 + ClCl = COc1ccc(C(O)(O)CC(F)F)c(Cl)c1 + Cl: chlorination of the aromatic ring, -110
CS(=O)(=O)C=CC#N + O = CS(=O)(=O)CC(O)C#N: addition of water to the C=C bond, -52
CS(=O)(=O)C=CC#N + O = CS(=O)(=O)C=CC(N)=O: addition of water to the C≡N bond, -85
C=Cc1nc(C2CC2)c[nH]1 + Cl = CC(Cl)c1nc(C2CC2)c[nH]1: addition of hydrogen chloride to the C=C bond, -60
C=Cc1nc(C2CC2)c[nH]1 + [H][H] = C=Cc1nc(C(C)C)c[nH]1: opening of the three-membered ring with hydrogen, -153
CC(=O)CNC(=O)c1cccc(Br)c1 + CN = CN=C(C)CNC(=O)c1cccc(Br)c1 + O: imine formation with methylamine, -8
CC(=O)CNC(=O)c1cccc(Br)c1 + O[N+](=O)[O-] = CC(=O)CNC(=O)c1cc(Br)cc([N+](=O)[O-])c1 + O: nitration of the aromatic ring with nitric acid, -119